Effects of one substituent, calculated (gas phase, 298.15 K, ±3 kJ/mol):

Bond dissociation enthalpy:

{"substituent": "H", "molecule": "CCc1cccc(S(C)(=O)=O)c1", "product": "[CH2]C + CS(=O)(=O)c1c[c]ccc1", "bond_dissociation_enthalpy_kj_per_mol": 431.7}
{"substituent": "mercapto", "molecule": "CS(=O)(=O)c1cccc(CCS)c1", "product": "CS(=O)(=O)c1c[c]ccc1 + [CH2]CS", "bond_dissociation_enthalpy_kj_per_mol": 432.3}
{"substituent": "methylthio", "molecule": "CSCCc1cccc(S(C)(=O)=O)c1", "product": "[CH2]CSC + CS(=O)(=O)c1c[c]ccc1", "bond_dissociation_enthalpy_kj_per_mol": 432.4}
{"substituent": "tert-butyl", "molecule": "CC(C)(C)CCc1cccc(S(C)(=O)=O)c1", "product": "[CH2]CC(C)(C)C + CS(=O)(=O)c1c[c]ccc1", "bond_dissociation_enthalpy_kj_per_mol": 432.8}
{"substituent": "ethyl", "molecule": "CCCCc1cccc(S(C)(=O)=O)c1", "product": "[CH2]CCC + CS(=O)(=O)c1c[c]ccc1", "bond_dissociation_enthalpy_kj_per_mol": 434.3}
{"substituent": "trifluoromethyl", "molecule": "CS(=O)(=O)c1cccc(CCC(F)(F)F)c1", "product": "CS(=O)(=O)c1c[c]ccc1 + [CH2]CC(F)(F)F", "bond_dissociation_enthalpy_kj_per_mol": 434.4}
{"substituent": "dimethylamino", "molecule": "CN(C)CCc1cccc(S(C)(=O)=O)c1", "product": "[CH2]CN(C)C + CS(=O)(=O)c1c[c]ccc1", "bond_dissociation_enthalpy_kj_per_mol": 434.4}
{"substituent": "methyl", "molecule": "CCCc1cccc(S(C)(=O)=O)c1", "product": "[CH2]CC + CS(=O)(=O)c1c[c]ccc1", "bond_dissociation_enthalpy_kj_per_mol": 434.4}
{"substituent": "isopropyl", "molecule": "CC(C)CCc1cccc(S(C)(=O)=O)c1", "product": "[CH2]CC(C)C + CS(=O)(=O)c1c[c]ccc1", "bond_dissociation_enthalpy_kj_per_mol": 435.3}
{"substituent": "carboxy", "molecule": "CS(=O)(=O)c1cccc(CCC(=O)O)c1", "product": "CS(=O)(=O)c1c[c]ccc1 + [CH2]CC(=O)O", "bond_dissociation_enthalpy_kj_per_mol": 435.6}
{"substituent": "vinyl", "molecule": "C=CCCc1cccc(S(C)(=O)=O)c1", "product": "[CH2]CC=C + CS(=O)(=O)c1c[c]ccc1", "bond_dissociation_enthalpy_kj_per_mol": 436.5}
{"substituent": "acetyl", "molecule": "CC(=O)CCc1cccc(S(C)(=O)=O)c1", "product": "[CH2]CC(C)=O + CS(=O)(=O)c1c[c]ccc1", "bond_dissociation_enthalpy_kj_per_mol": 437.7}
{"substituent": "ethynyl", "molecule": "C#CCCc1cccc(S(C)(=O)=O)c1", "product": "C#CC[CH2] + CS(=O)(=O)c1c[c]ccc1", "bond_dissociation_enthalpy_kj_per_mol": 438.2}
{"substituent": "methoxy", "molecule": "COCCc1cccc(S(C)(=O)=O)c1", "product": "[CH2]COC + CS(=O)(=O)c1c[c]ccc1", "bond_dissociation_enthalpy_kj_per_mol": 438.3}
{"substituent": "amino", "molecule": "CS(=O)(=O)c1cccc(CCN)c1", "product": "CS(=O)(=O)c1c[c]ccc1 + [CH2]CN", "bond_dissociation_enthalpy_kj_per_mol": 438.8}
{"substituent": "nitro", "molecule": "CS(=O)(=O)c1cccc(CC[N+](=O)[O-])c1", "product": "CS(=O)(=O)c1c[c]ccc1 + [CH2]C[N+](=O)[O-]", "bond_dissociation_enthalpy_kj_per_mol": 439.3}
{"substituent": "hydroxymethyl", "molecule": "CS(=O)(=O)c1cccc(CCCO)c1", "product": "CS(=O)(=O)c1c[c]ccc1 + [CH2]CCO", "bond_dissociation_enthalpy_kj_per_mol": 440.4}
{"substituent": "carbamoyl", "molecule": "CS(=O)(=O)c1cccc(CCC(N)=O)c1", "product": "CS(=O)(=O)c1c[c]ccc1 + [CH2]CC(N)=O", "bond_dissociation_enthalpy_kj_per_mol": 440.5}
{"substituent": "phenyl", "molecule": "CS(=O)(=O)c1cccc(CCc2ccccc2)c1", "product": "CS(=O)(=O)c1c[c]ccc1 + [CH2]Cc1ccccc1", "bond_dissociation_enthalpy_kj_per_mol": 445.4}
{"substituent": "acetamido", "molecule": "CC(=O)NCCc1cccc(S(C)(=O)=O)c1", "product": "[CH2]CNC(C)=O + CS(=O)(=O)c1c[c]ccc1", "bond_dissociation_enthalpy_kj_per_mol": 447.4}

Deprotonation enthalpy:

{"substituent": "trifluoromethyl", "molecule": "O=C(Cc1ccco1)CC(F)(F)F", "product": "O=C([CH-]c1ccco1)CC(F)(F)F", "deprotonation_enthalpy_kj_per_mol": 1422.7}
{"substituent": "hydroxy", "molecule": "O=C(CO)Cc1ccco1", "product": "O=C([CH-]c1ccco1)CO", "deprotonation_enthalpy_kj_per_mol": 1439.1}
{"substituent": "dimethylphosphino", "molecule": "CP(C)CC(=O)Cc1ccco1", "product": "CP(C)CC(=O)[CH-]c1ccco1", "deprotonation_enthalpy_kj_per_mol": 1453.1}
{"substituent": "phenoxy", "molecule": "O=C(COc1ccccc1)Cc1ccco1", "product": "O=C([CH-]c1ccco1)COc1ccccc1", "deprotonation_enthalpy_kj_per_mol": 1455.2}
{"substituent": "methyl", "molecule": "CCC(=O)Cc1ccco1", "product": "CCC(=O)[CH-]c1ccco1", "deprotonation_enthalpy_kj_per_mol": 1477.2}
{"substituent": "H", "molecule": "2-(2-oxopropyl)furan (CC(=O)Cc1ccco1)", "product": "CC(=O)[CH-]c1ccco1", "deprotonation_enthalpy_kj_per_mol": 1480.4}

Hydrolysis of the C(=O)-O bond with O:

{"substituent": "carboxy", "molecule": "O=C(O)COC(=O)CC(=O)OO", "product": "O=C(O)CC(=O)OO + O=C(O)CO", "reaction_enthalpy_kj_per_mol": 6.9}
{"substituent": "cyano", "molecule": "N#CCOC(=O)CC(=O)OO", "product": "N#CCO + O=C(O)CC(=O)OO", "reaction_enthalpy_kj_per_mol": 7.7}
{"substituent": "methylthio", "molecule": "CSCOC(=O)CC(=O)OO", "product": "CSCO + O=C(O)CC(=O)OO", "reaction_enthalpy_kj_per_mol": 12.2}
{"substituent": "mercapto", "molecule": "O=C(CC(=O)OCS)OO", "product": "O=C(O)CC(=O)OO + OCS", "reaction_enthalpy_kj_per_mol": 14.1}
{"substituent": "H", "molecule": "COC(=O)CC(=O)OO", "product": "CO + O=C(O)CC(=O)OO", "reaction_enthalpy_kj_per_mol": 22.6}
{"substituent": "methyl", "molecule": "CCOC(=O)CC(=O)OO", "product": "CCO + O=C(O)CC(=O)OO", "reaction_enthalpy_kj_per_mol": 23.3}
{"substituent": "isopropyl", "molecule": "CC(C)COC(=O)CC(=O)OO", "product": "CC(C)CO + O=C(O)CC(=O)OO", "reaction_enthalpy_kj_per_mol": 25.1}